# Geometry, calculated (isolated molecules, Å, at the energy minimum)

21
C9H10N2
H 3.0372 1.2492 -0.2165
H -0.1285 0.2071 1.3864
C -1.2243 -0.0747 -0.4117
H -4.3402 -1.3954 -0.4498
N -3.6672 -0.0050 -1.8069
H -0.5850 1.3693 -1.8607
H 0.3727 -1.1863 0.4394
H 2.0386 -0.7532 1.9605
C 2.2801 0.6335 0.2664
C 2.7429 -0.1317 1.4250
H 4.7304 0.5544 1.2965
C -2.3068 -0.8596 -0.0205
C -1.3959 0.7459 -1.5178
H 4.3762 -0.6228 2.6769
H -2.7761 1.3747 -3.0373
C -3.4905 -0.7907 -0.7398
C -2.6246 0.7423 -2.1718
C 0.0657 -0.1384 0.3658
H -2.2333 -1.5215 0.8330
N 1.1106 0.6689 -0.2416
C 4.0178 -0.0659 1.8243

Structure: C=C/C=N\Cc1ccncc1

18
C6H11N
H 1.0034 4.0991 -0.3364
C -0.6194 0.0180 -0.3060
H -0.9402 -2.9911 -0.1918
H -1.8490 1.7554 -0.3389
H -1.4229 1.1551 1.2743
H -0.6768 3.7465 -1.0201
H 0.9467 2.0210 0.9222
H 0.8809 -2.9427 1.5108
C -1.0438 1.3370 0.2688
H 0.0793 -2.0896 -1.3214
C 1.0951 -2.7827 0.4560
N -0.6043 -1.0415 0.3890
H 1.4194 -3.7257 0.0182
C -0.1373 -2.2560 -0.2585
C 0.1485 3.4412 -0.3902
H -0.2980 0.0217 -1.3558
H 1.9139 -2.0683 0.3804
C 0.1046 2.3025 0.2994

Structure: C=CC/C=N/CC

18
C6H11N
C 0.5286 -1.0081 0.9358
C 0.2913 0.4536 1.2188
H 3.3433 -0.6148 -1.1038
H -0.5549 -0.0638 -1.1155
C -2.4767 0.7226 -0.5129
N -0.3517 1.2982 0.5194
H -2.6900 -0.0730 0.2009
H 0.6288 -1.5279 1.8907
H -2.9759 0.4866 -1.4515
H -2.8902 1.6487 -0.1185
H 2.0634 -2.3083 0.0411
H -0.3366 -1.4522 0.4390
C 2.4736 -0.3418 -0.5246
H 2.2080 0.7061 -0.4829
C -0.9775 0.8643 -0.7220
C 1.7609 -1.2697 0.1118
H -0.7863 1.6443 -1.4587
H 0.7420 0.8354 2.1331

Structure: C=CC/C=N\CC

21
C7H11NO2
H -3.4673 -1.8236 -1.7196
O 0.1433 1.2295 0.9032
C 1.9759 2.4327 2.3384
C 1.7073 -0.3288 -0.0718
H 1.2296 2.1584 3.0786
H -1.2345 -2.8881 -0.7466
H -3.7397 0.2839 -0.5782
H -1.9308 0.3567 -0.2009
C -2.7604 -0.1651 -0.6607
C -2.6037 -1.3288 -1.2911
C -0.1181 -1.1585 -1.2163
H 1.5888 3.2415 1.7240
H 1.9888 0.1381 -1.0246
H -1.2304 -2.4644 -2.4552
H 2.9041 2.7223 2.8163
H 2.5899 -0.7998 0.3519
N 0.6457 -1.3018 -0.2138
C -1.2914 -2.0518 -1.4445
C 1.2650 0.8003 0.8356
O 2.3010 1.3013 1.5209
H 0.0370 -0.3539 -1.9455

Structure: C=CC/C=N/CC(=O)OC